# Electron affinities of radicals, calculated (isolated molecules, 298.15 K, ±0.02 eV)

radical	anion	electron affinity (eV)
C[C](N)C(=O)NCC(N)=O	C[C-](N)C(=O)NCC(N)=O	1.356
N[C](S)C(=O)NCS	N[C-](S)C(=O)NCS	1.472
CC(N)C(=O)N[CH]C(N)=O	CC(N)C(=O)N[CH-]C(N)=O	1.600
CS(=O)(=O)[CH]C=C=O	CS(=O)(=O)[CH-]C=C=O	1.814
CC(=O)[CH]Oc1cccc(C(C)=O)c1	CC(=O)[CH-]Oc1cccc(C(C)=O)c1	2.148
[CH2]C(=O)c1cccc(OCC(C)=O)c1	[CH2-]C(=O)c1cccc(OCC(C)=O)c1	2.236
[CH2]C(=O)COc1cccc(C(C)=O)c1	[CH2-]C(=O)COc1cccc(C(C)=O)c1	2.457
[CH2]S(=O)(=O)CC=C=O	[CH2-]S(=O)(=O)CC=C=O	2.459
NC(S)C(=O)NC[S]	NC(S)C(=O)NC[S-]	2.601
NC([S])C(=O)NCS	NC([S-])C(=O)NCS	2.880
CC(N)C(=O)NCC([NH])=O	CC(N)C(=O)NCC([NH-])=O	3.276
NC(S)C(=O)[N]CS	NC(S)C(=O)[N-]CS	3.399
CC(N)C(=O)[N]CC(N)=O	CC(N)C(=O)[N-]CC(N)=O	3.431